# Conformers (computed, gas phase, atoms numbered as in the SMILES, hydrogens last, from a machine-learned potential, ±0.4 kJ/mol)

## c1ccc(CCC2CCCCC2)cc1

| conformer | shape | ΔE (kJ/mol) |
| --- | --- | --- |
| 1 | C3-C4-C5-C6 71°; C4-C5-C6-C7 60°; C5-C6-C7-C8 -173°; C6 on C7 equatorial | 0.0 |
| 2 | C3-C4-C5-C6 91°; C4-C5-C6-C7 -175°; C5-C6-C7-C8 -63°; C6 on C7 equatorial | 1.7 |
| 3 | C3-C4-C5-C6 -56°; C4-C5-C6-C7 -76°; C5-C6-C7-C8 -167°; C6 on C7 equatorial | 7.3 |
| 4 | C3-C4-C5-C6 70°; C4-C5-C6-C7 60°; C5-C6-C7-C8 -174°; C6 on C7 axial | 7.5 |
| 5 | C3-C4-C5-C6 62°; C4-C5-C6-C7 66°; C5-C6-C7-C8 51°; C6 on C7 equatorial | 8.4 |

## c1ccc(CC[C@@H]2CCCC[C@@H]3CCCC[C@H]32)cc1

| conformer | shape | ΔE (kJ/mol) |
| --- | --- | --- |
| 1 | C3-C4-C5-C6 -72°; C4-C5-C6-C7 -67°; C5-C6-C7-C8 -81°; C11 on C12 equatorial; C7 on C17 equatorial | 0.0 |
| 2 | C3-C4-C5-C6 88°; C4-C5-C6-C7 180°; C5-C6-C7-C8 64°; C11 on C12 equatorial; C7 on C17 equatorial | 1.0 |
| 3 | C3-C4-C5-C6 -65°; C4-C5-C6-C7 -56°; C5-C6-C7-C8 -61°; C11 on C12 equatorial; C7 on C17 equatorial | 3.0 |
| 4 | C3-C4-C5-C6 -109°; C4-C5-C6-C7 75°; C5-C6-C7-C8 56°; C11 on C12 equatorial; C7 on C17 equatorial | 6.1 |

## c1ccc(CC[C@@H]2CCCNCC2)cc1

| conformer | shape | ΔE (kJ/mol) |
| --- | --- | --- |
| 1 | C3-C4-C5-C6 87°; C4-C5-C6-C7 179°; C5-C6-C7-C8 -166° | 0.0 |
| 2 | C3-C4-C5-C6 71°; C4-C5-C6-C7 59°; C5-C6-C7-C8 -166° | 0.6 |
| 3 | C3-C4-C5-C6 117°; C4-C5-C6-C7 -56°; C5-C6-C7-C8 -57° | 1.1 |
| 4 | C3-C4-C5-C6 106°; C4-C5-C6-C7 -59°; C5-C6-C7-C8 -68° | 1.9 |
| 5 | C3-C4-C5-C6 -90°; C4-C5-C6-C7 177°; C5-C6-C7-C8 -174° | 2.6 |